Calculated geometry and vibrations of CO[C@@H]1CCC[C@@H]2[C@@H]1CC[C@H]2C(C)(C)[C@](NO)(OC)[N+](=O)[O-], C15H28N2O5 (gas phase, Å, at the energy minimum)

50
CO[C@@H]1CCC[C@@H]2[C@@H]1CC[C@H]2C(C)(C)[C@](NO)(OC)[N+](=O)[O-]
C 0.70 -0.94 1.25
C -2.98 -0.65 2.38
N -3.38 1.93 1.20
C 0.12 1.14 -0.30
O -2.37 -0.21 1.16
C 2.74 -1.56 -0.82
C 2.06 -0.21 -0.70
H -3.44 -1.61 2.13
H 0.78 -2.98 0.57
H 3.43 -1.61 1.20
C 1.89 0.59 -1.98
C 2.69 -3.48 -2.20
C -1.65 2.88 -0.70
H 1.45 -2.74 2.17
H 2.80 -4.23 -1.41
H 2.65 0.38 0.01
H 0.10 1.73 -2.44
C -1.41 1.41 -0.32
H -0.30 -1.08 1.66
H 2.81 1.05 -2.32
O -3.39 2.94 1.88
C 2.78 -2.22 0.56
H -2.01 -0.52 -1.17
H 3.24 -3.21 0.50
C -2.03 1.12 1.08
H -1.14 3.56 -0.02
C 0.81 1.63 -1.62
C 1.39 -2.31 1.18
H -0.50 0.84 2.32
H 0.54 1.73 0.51
H -3.75 0.04 2.71
H -2.71 3.13 -0.71
C -2.12 0.54 -1.37
H 0.08 -0.97 -0.80
H 3.76 -1.43 -1.20
H -2.25 -0.78 3.17
O -4.34 1.49 0.59
C 0.64 -0.31 -0.14
H 1.24 2.62 -1.46
N -1.29 1.47 2.28
H 1.27 -0.29 1.92
H -1.39 3.31 2.59
H -3.18 0.77 -1.40
H -1.70 0.75 -2.35
H -1.27 3.06 -1.71
H 1.53 -0.08 -2.76
H 3.68 -3.22 -2.58
H 2.10 -3.91 -3.00
O 2.00 -2.33 -1.75
O -0.70 2.76 2.20

Frequencies (harmonic, cm-1): 16, 47, 56, 82, 85, 96, 118, 134, 144, 162, 166, 174, 198, 205, 213, 218, 239, 248, 266, 269, 295, 323, 338, 345, 357, 368, 383, 392, 403, 410, 421, 440, 463, 502, 548, 555, 583, 600, 615, 655, 699, 716, 766, 796, 819, 854, 860, 875, 880, 900, 936, 954, 957, 973, 991, 1001, 1014, 1020, 1042, 1046, 1068, 1077, 1078, 1088, 1098, 1122, 1135, 1142, 1163, 1184, 1184, 1188, 1190, 1191, 1217, 1227, 1232, 1243, 1256, 1264, 1268, 1283, 1292, 1308, 1326, 1328, 1343, 1349, 1367, 1368, 1373, 1376, 1392, 1396, 1398, 1407, 1409, 1415, 1431, 1477, 1488, 1490, 1491, 1492, 1497, 1499, 1503, 1506, 1510, 1511, 1517, 1519, 1527, 1528, 1539, 1608, 2971, 2977, 2990, 2998, 3032, 3036, 3038, 3052, 3052, 3055, 3056, 3060, 3062, 3070, 3080, 3085, 3100, 3114, 3121, 3131, 3132, 3133, 3135, 3157, 3160, 3161, 3541, 3790
Zero-point energy: 1150.8 kJ/mol
Entropy at 298.15 K (vibrations below 60 cm^-1 counted as 60): 647.9 J/(mol K)
Rotational constants (GHz): 0.553, 0.180, 0.167